## Reaction thermochemistry (computed, isolated molecules, 298.15 K, ±3 kJ/mol)

reaction	type	heat of reaction (kJ/mol)	Gibbs energy of reaction (kJ/mol)
CCc1ccncc1S(C)(=O)=O + C = CC + Cc1ccncc1S(C)(=O)=O	exchange of groups with methane	11	6
CCc1ccncc1S(C)(=O)=O + ClCl = CCc1cc(Cl)ncc1S(C)(=O)=O + Cl	chlorination of the aromatic ring	-127	-125
CCc1ccncc1S(C)(=O)=O + ClCl = CC(Cl)c1ccncc1S(C)(=O)=O + Cl	chlorination of a saturated carbon	-121	-118
CCc1ccncc1S(C)(=O)=O + O[N+](=O)[O-] = CCc1ccnc([N+](=O)[O-])c1S(C)(=O)=O + O	nitration of the aromatic ring with nitric acid	-91	-84
C(CCc1ccccc1)=NCc1ccccc1 + C = C=NCc1ccccc1 + CCCc1ccccc1	exchange of groups with methane	42	26
C(CCc1ccccc1)=NCc1ccccc1 + [H][H] = c1ccc(CCCNCc2ccccc2)cc1	hydrogenation of the C=N bond	-82	-46
C(CCc1ccccc1)=NCc1ccccc1 + O[N+](=O)[O-] = O=[N+]([O-])c1ccc(CCC=NCc2ccccc2)cc1 + O	nitration of the aromatic ring with nitric acid	-138	-128
C(CCc1ccccc1)=NCc1ccccc1 + ClCl = ClC(C=NCc1ccccc1)Cc1ccccc1 + Cl	chlorination of a saturated carbon	-123	-120
C=CC(C=O)c1ccc(C(F)(F)F)cc1 + O = C=CC(c1ccc(C(F)(F)F)cc1)C(O)O	hydration of the carbonyl group	-38	12
C=CC(C=O)c1ccc(C(F)(F)F)cc1 + C = C=CC + O=CCc1ccc(C(F)(F)F)cc1	exchange of groups with methane	12	2
C=CC(C=O)c1ccc(C(F)(F)F)cc1 + C=CC=C = O=CC(c1ccc(C(F)(F)F)cc1)C1CC=CCC1	Diels-Alder reaction with 1,3-butadiene	-172	-108
C=CC(C=O)c1ccc(C(F)(F)F)cc1 + [H][H] = C=CC(CO)c1ccc(C(F)(F)F)cc1	hydrogenation of the C=O bond	-80	-42
C#CC1CC(C(C)=O)CCC1=O + O = C#CC1CC(C(C)=O)CCC1(O)O	hydration of the carbonyl group	-37	14
C#CC1CC(C(C)=O)CCC1=O + ClCl = C#CC1CC(C(=O)CCl)CCC1=O + Cl	chlorination of a saturated carbon	-104	-100
C#CC1CC(C(C)=O)CCC1=O + C#N = C#CC1CC(C(C)(O)C#N)CCC1=O	addition of hydrogen cyanide to the carbonyl group	-45	5
C#CC1CC(C(C)=O)CCC1=O + NO = C#CC1CC(C(C)=NO)CCC1=O + O	oxime formation	-47	-39
CC(=O)C1CCC(C(F)(F)F)CC1 + NO = CC(=NO)C1CCC(C(F)(F)F)CC1 + O	oxime formation	-46	-39
CC(=O)C1CCC(C(F)(F)F)CC1 + [H][H] = CC(O)C1CCC(C(F)(F)F)CC1	hydrogenation of the C=O bond	-58	-19
CC(=O)C1CCC(C(F)(F)F)CC1 + ClCl = CC(=O)C1CCC(C(F)(F)F)CC1Cl + Cl	chlorination of a saturated carbon	-131	-127
CC(=O)C1CCC(C(F)(F)F)CC1 + C#N = CC(O)(C#N)C1CCC(C(F)(F)F)CC1	addition of hydrogen cyanide to the carbonyl group	-46	4
CP(C)c1ccc(Br)[nH]1 + ClCl = CP(C)c1[nH]c(Br)cc1Cl + Cl	chlorination of the aromatic ring	-116	-114
CP(C)c1ccc(Br)[nH]1 + O[N+](=O)[O-] = CP(C)c1[nH]c(Br)cc1[N+](=O)[O-] + O	nitration of the aromatic ring with nitric acid	-125	-117
CP(C)c1ccc(Br)[nH]1 + Cl = CP(C)c1ccc(Cl)[nH]1 + Br	exchange of bromine for chlorine	5	5
CP(C)c1ccc(Br)[nH]1 + ClCl = CP(C)c1cc(Cl)c(Br)[nH]1 + Cl	chlorination of the aromatic ring	-112	-110